# Computed bond lengths and angles (gas phase, atoms numbered as in the SMILES, hydrogens last)

## CC(=O)O[C@H](CCl)c1ccccc1

bond: length (Å)
- C1-C2: 1.498
- C2=O3: 1.202
- C2-O4: 1.352
- O4-C5: 1.433
- C5-C6: 1.513
- C6-Cl7: 1.781
- C5-C8: 1.506
- C8:C9: 1.394
- C9:C10: 1.389
- C10:C11: 1.391
- C11:C12: 1.390
- C12:C13: 1.391
- C13:C8: 1.391

angle: value (degrees)
- C1-C2-O3: 126.0
- C1-C2-O4: 110.6
- O3-C2-O4: 123.4
- C2-O4-C5: 115.3
- O4-C5-C6: 106.4
- O4-C5-C8: 110.9
- C6-C5-C8: 110.3
- C5-C6-Cl7: 111.5
- C5-C8-C9: 120.3
- C5-C8-C13: 120.2
- C9-C8-C13: 119.5
- C8-C9-C10: 120.2
- C9-C10-C11: 120.1
- C10-C11-C12: 119.9

## CC(=O)O[C@H](CCl)c1ccco1

bond: length (Å)
- C1-C2: 1.498
- C2=O3: 1.203
- C2-O4: 1.351
- O4-C5: 1.440
- C5-C6: 1.512
- C6-Cl7: 1.780
- C5-C8: 1.485
- C8:C9: 1.356
- C9:C10: 1.431
- C10:C11: 1.355
- C11:O12: 1.359
- O12:C8: 1.365

angle: value (degrees)
- C1-C2-O3: 125.9
- C1-C2-O4: 110.6
- O3-C2-O4: 123.6
- C2-O4-C5: 115.4
- O4-C5-C6: 106.5
- O4-C5-C8: 110.8
- C6-C5-C8: 111.7
- C5-C6-Cl7: 110.9
- C5-C8-C9: 132.5
- C5-C8-O12: 117.1
- C9-C8-O12: 110.4
- C8-C9-C10: 106.2
- C9-C10-C11: 106.1
- C10-C11-O12: 110.7

## CC(=O)O[C@H](CF)C1CCC1

bond: length (Å)
- C1-C2: 1.499
- C2=O3: 1.205
- C2-O4: 1.346
- O4-C5: 1.440
- C5-C6: 1.510
- C6-F7: 1.387
- C5-C8: 1.505
- C8-C9: 1.545
- C9-C10: 1.545
- C10-C11: 1.545
- C11-C8: 1.543

angle: value (degrees)
- C1-C2-O3: 125.5
- C1-C2-O4: 110.9
- O3-C2-O4: 123.6
- C2-O4-C5: 116.1
- O4-C5-C6: 110.5
- O4-C5-C8: 106.6
- C6-C5-C8: 113.2
- C5-C6-F7: 110.5
- C5-C8-C9: 117.6
- C5-C8-C11: 118.2
- C9-C8-C11: 88.3
- C8-C9-C10: 88.0
- C9-C10-C11: 88.3
- C10-C11-C8: 88.1